Calculated conformers (gas phase, atoms numbered as in the SMILES, hydrogens last, ±0.4 kJ/mol)

C=C(/C=C\C(C)(C)C)C1CCC1

conformer: shape | ΔE (kJ/mol)
1: C1-C2-C3-C4 75°; C3-C4-C5-C6 158°; C1-C2-C9-C10 117° | 0.00
2: C1-C2-C3-C4 73°; C3-C4-C5-C6 12°; C1-C2-C9-C10 -134° | 0.69
3: C1-C2-C3-C4 -62°; C3-C4-C5-C6 -34°; C1-C2-C9-C10 117° | 0.70
4: C1-C2-C3-C4 -64°; C3-C4-C5-C6 -10°; C1-C2-C9-C10 119° | 1.53
5: C1-C2-C3-C4 69°; C3-C4-C5-C6 -124°; C1-C2-C9-C10 -119° | 2.12

C#CC[SiH2]OCC

1: C2-C3-Si4-O5 -65°; C3-Si4-O5-C6 74°; Si4-O5-C6-C7 159° | 0.00
2: C2-C3-Si4-O5 180°; C3-Si4-O5-C6 180°; Si4-O5-C6-C7 -180° | 0.14
3: C2-C3-Si4-O5 -179°; C3-Si4-O5-C6 -68°; Si4-O5-C6-C7 -165° | 1.19
4: C2-C3-Si4-O5 -177°; C3-Si4-O5-C6 -93°; Si4-O5-C6-C7 81° | 2.71
5: C2-C3-Si4-O5 -61°; C3-Si4-O5-C6 -59°; Si4-O5-C6-C7 107° | 2.94

CO[C@@H]1CCSCCC[C@@H]1S

1: C1-O2-C3-C4 -73°; C9-C10-S11-H27 -70° | 0.00
2: C1-O2-C3-C4 -165°; C9-C10-S11-H27 170° | 4.05
3: C1-O2-C3-C4 -75°; C9-C10-S11-H27 -69° | 5.15
4: C1-O2-C3-C4 -147°; C9-C10-S11-H27 171° | 5.42
5: C1-O2-C3-C4 -153°; C9-C10-S11-H27 -178° | 8.13

CO[C@@H]1CCSCCC[C@H]1S

1: C1-O2-C3-C4 -162°; C9-C10-S11-H27 67° | 0.00
2: C1-O2-C3-C4 -156°; C9-C10-S11-H27 -60° | 5.69
3: C1-O2-C3-C4 -80°; C9-C10-S11-H27 176° | 6.95
4: C1-O2-C3-C4 -159°; C9-C10-S11-H27 131° | 7.08
5: C1-O2-C3-C4 -65°; C9-C10-S11-H27 -153° | 11.84

O=Cc1c[nH]c(Cl)n1

conformer: shape; ΔE (kJ/mol)
1: O1-C2-C3-C4 0°; 0.00
2: O1-C2-C3-C4 -180°; 11.88

CON1CCO[C@@H](NC(C)=O)C1

conformer: shape | ΔE (kJ/mol)
1: C1-O2-N3-C4 129°; O6-C7-N8-C9 -150°; C7-N8-C9-C10 177°; O2 on N3 equatorial; N8 on C7 equatorial | 0.00
2: C1-O2-N3-C4 118°; O6-C7-N8-C9 -73°; C7-N8-C9-C10 -18°; O2 on N3 equatorial; N8 on C7 equatorial | 1.31
3: C1-O2-N3-C4 128°; O6-C7-N8-C9 71°; C7-N8-C9-C10 -170°; O2 on N3 equatorial; N8 on C7 equatorial | 11.78
4: C1-O2-N3-C4 121°; O6-C7-N8-C9 54°; C7-N8-C9-C10 14°; O2 on N3 equatorial; N8 on C7 equatorial | 15.56